Calculated enthalpies of homolysis (isolated molecules, 298.15 K, machine-learned potential, ±0.5 kcal/mol)

CSc1nc(CO)c[nH]1

| bond | radicals formed | enthalpy of homolysis (kcal/mol) |
| --- | --- | --- |
| C-S | [CH3] + OCc1c[nH]c([S])n1 | 64.0 |
| C-O | [CH2]c1c[nH]c(SC)n1 + [OH] | 82.6 |
| C-H | CSc1nc([CH]O)c[nH]1 + [H] | 83.0 |
| N-H | CSC1=NC(CO)=C[N]1 + [H] | 85.1 |
| C-S | C[S] + OCc1c[nH][c]n1 | 91.8 |
| C-H | [CH2]Sc1nc(CO)c[nH]1 + [H] | 95.6 |
| O-H | CSc1nc(C[O])c[nH]1 + [H] | 105.6 |
| C-C | CSc1n[c]c[nH]1 + [CH2]O | 106.4 |
| C-H | CSc1nc(CO)[c][nH]1 + [H] | 120.8 |

COC(=O)C1(C(=O)C2CCCC2)CN1

| bond | radicals formed | enthalpy of homolysis (kcal/mol) |
| --- | --- | --- |
| C-C | COC(=O)C1([C]=O)CN1 + [CH]1CCCC1 | 83.2 |
| C-H | COC(=O)C1(C(=O)[C]2CCCC2)CN1 + [H] | 86.1 |
| C-C | COC(=O)[C]1CN1 + O=[C]C1CCCC1 | 87.7 |
| C-O | [CH3] + [O]C(=O)C1(C(=O)C2CCCC2)CN1 | 87.9 |
| C-C | CO[C]=O + O=C([C]1CN1)C1CCCC1 | 94.0 |
| C-H | COC(=O)C1(C(=O)C2C[CH]CC2)CN1 + [H] | 96.7 |
| N-H | COC(=O)C1(C(=O)C2CCCC2)C[N]1 + [H] | 97.5 |
| C-H | COC(=O)C1(C(=O)C2[CH]CCC2)CN1 + [H] | 97.8 |
| C-O | C[O] + O=[C]C1(C(=O)C2CCCC2)CN1 | 99.7 |
| C-H | [CH2]OC(=O)C1(C(=O)C2CCCC2)CN1 + [H] | 99.8 |
| C-H | COC(=O)C1(C(=O)C2CCCC2)[CH]N1 + [H] | 105.9 |

ClC=CCl

| bond | radicals formed | enthalpy of homolysis (kcal/mol) |
| --- | --- | --- |
| C-Cl | [Cl] + [CH]=CCl | 94.3 |
| C-H | Cl[C]=CCl + [H] | 109.5 |